# Bond strengths of CCCOCCl, calculated (gas phase, 298.15 K, ±1.8 kJ/mol)

bond: radicals formed; bond dissociation enthalpy (kJ/mol)
- C-H: [CH2]CCOCCl + [H] (hydrogen atom); 425
- C-H: C[CH]COCCl + [H] (hydrogen atom); 418
- C-H: CC[CH]OCCl + [H] (hydrogen atom); 406
- C-H: CCCO[CH]Cl + [H] (hydrogen atom); 403
- C-C: [CH3] (methyl radical) + [CH2]COCCl; 379
- C-C: [CH2]C (ethyl radical) + [CH2]OCCl; 370
- C-O: [CH2]CC + [O]CCl; 362
- C-O: CCC[O] + [CH2]Cl; 362
- C-Cl: [CH2]OCCC + [Cl] (chlorine atom); 349